# Electron affinities of radicals (computed, isolated molecules, 298.15 K, machine-learned potential, ±0.5 kcal/mol)

radical: anion | electron affinity (kcal/mol)
C=CO[C](C#N)C=C: C=CO[C-](C#N)C=C | 42.3
C=CO[C](C=C)C(=O)O: C=CO[C-](C=C)C(=O)O | 44.1
C=COC(C=C)C([O])=O: C=COC(C=C)C(=O)[O-] | 89.8
C=CO[C](C=C)C(C)=O: C=CO[C-](C=C)C(C)=O | 44.3
[CH2]C(=O)C(C=C)OC=C: C=COC(C=C)C([CH2-])=O | 49.1
C=CO[C](C=C)S(C)=O: C=CO[C-](C=C)S(C)=O | 41.8
[CH2]S(=O)C(C=C)OC=C: C=COC(C=C)S([CH2-])=O | 45.8